**Conformers, computed (gas phase, atoms numbered as in the SMILES, hydrogens last, ±0.4 kJ/mol)**

CC[C@H]1CCC[C@H](C=O)N1

conformer,shape,energy above the lowest (kJ/mol)
1,C1-C2-C3-C4 62°; C6-C7-C8-O9 18°; C2 on C3 equatorial; C8 on C7 axial,0.0
2,C1-C2-C3-C4 -179°; C6-C7-C8-O9 -138°; C2 on C3 axial; C8 on C7 equatorial,2.7
3,C1-C2-C3-C4 -64°; C6-C7-C8-O9 19°; C2 on C3 equatorial; C8 on C7 axial,2.8
4,C1-C2-C3-C4 -179°; C6-C7-C8-O9 104°; C2 on C3 axial; C8 on C7 equatorial,5.3
5,C1-C2-C3-C4 64°; C6-C7-C8-O9 103°; C2 on C3 axial; C8 on C7 equatorial,7.3

CC[C@H]1CCC[C@@H](C=O)N1

conformer,shape,energy above the lowest (kJ/mol)
1,C1-C2-C3-C4 177°; C6-C7-C8-O9 139°; C2 on C3 equatorial; C8 on C7 equatorial,0.0
2,C1-C2-C3-C4 64°; C6-C7-C8-O9 138°; C2 on C3 equatorial; C8 on C7 equatorial,1.1
3,C1-C2-C3-C4 177°; C6-C7-C8-O9 -102°; C2 on C3 equatorial; C8 on C7 equatorial,3.0
4,C1-C2-C3-C4 65°; C6-C7-C8-O9 -100°; C2 on C3 equatorial; C8 on C7 equatorial,3.8
5,C1-C2-C3-C4 173°; C6-C7-C8-O9 -11°; C2 on C3 equatorial; C8 on C7 equatorial,5.4

CC(C)(C)CC(=N)c1ccncc1

conformer,shape,energy above the lowest (kJ/mol)
1,C1-C2-C5-C6 -59°; C2-C5-C6-N7 -90°; C5-C6-C8-C9 -159°,0.0
2,C1-C2-C5-C6 -64°; C2-C5-C6-N7 -99°; C5-C6-C8-C9 42°,3.0
3,C1-C2-C5-C6 -179°; C2-C5-C6-N7 -95°; C5-C6-C8-C9 -143°,3.1

NS(=O)(=O)[C@H]1CC[C@H]2NCO[C@H]21

conformer,shape,energy above the lowest (kJ/mol)
1,H13-N1-S2-O3 37°; N1-S2-C5-C6 -179°; hydrogen bond N1-H···O11 2.06 Å; hydrogen bond N9-H···O4 2.19 Å,0.0
2,H13-N1-S2-O3 -163°; N1-S2-C5-C6 -177°; hydrogen bond N1-H···O11 2.23 Å,2.0
3,H13-N1-S2-O3 92°; N1-S2-C5-C6 177°; hydrogen bond N1-H···O11 2.19 Å; hydrogen bond N9-H···O3 2.21 Å,3.5
4,H13-N1-S2-O3 -166°; N1-S2-C5-C6 -58°; hydrogen bond N1-H···O11 2.17 Å,7.0
5,H13-N1-S2-O3 -171°; N1-S2-C5-C6 -57°; hydrogen bond N1-H···O11 2.14 Å,16.0